# Conformers of Nc1ccc(/C=C/C=C\c2ccc(F)cc2)cc1 (computed, gas phase, atoms numbered as in the SMILES, hydrogens last, ±0.1 kcal/mol)

conformer	shape	energy above the lowest (kcal/mol)
1	H19-N1-C2-C3 -27°; C4-C5-C6-C7 5°; C6-C7-C8-C9 -174°; C8-C9-C10-C11 39°	0.00
2	H19-N1-C2-C3 27°; C4-C5-C6-C7 1°; C6-C7-C8-C9 176°; C8-C9-C10-C11 -39°	0.00
3	H19-N1-C2-C3 157°; C4-C5-C6-C7 -176°; C6-C7-C8-C9 37°; C8-C9-C10-C11 41°	4.14
4	H19-N1-C2-C3 26°; C4-C5-C6-C7 1°; C6-C7-C8-C9 37°; C8-C9-C10-C11 39°	4.14